## Deprotonation enthalpies of COC(=O)C(C)F (calculated, gas phase, 298.15 K, ±0.4 kcal/mol)

ion formed: atom | deprotonation enthalpy (kcal/mol)
COC(=O)[C-](C)F: C | 372.5